Calculated positions (Å), relaxed molecules. Atoms in the order of the SMILES, hydrogens last

atom x y z
Br1 -1.532 -0.379 -2.949
C2 -0.356 -0.175 -1.505
C3 0.572 -1.040 -1.089
C4 1.082 -0.499 0.232
C5 -0.071 -0.705 1.255
C6 -1.162 0.276 0.748
C7 -0.491 0.934 -0.489
C8 0.967 1.015 -0.014
H9 0.809 -2.002 -1.518
H10 2.048 -0.877 0.555
H11 0.263 -0.435 2.256
H12 -0.410 -1.738 1.278
H13 -1.391 1.033 1.497
H14 -2.090 -0.225 0.478
H15 -0.964 1.844 -0.845
H16 1.645 1.371 -0.788
H17 1.082 1.603 0.897

Bonds of each atom but hydrogen, with their lengths:
Br1: C2 1.873
C2: Br1 1.873, C3 1.335, C7 1.510
C3: C2 1.335, C4 1.516, H9 1.080
C4: C3 1.516, C5 1.555, C8 1.538, H10 1.086
C5: C4 1.555, C6 1.552, H11 1.089, H12 1.087
C6: C5 1.552, C7 1.554, H13 1.089, H14 1.089
C7: C2 1.510, C6 1.554, C8 1.536, H15 1.086
C8: C4 1.538, C7 1.536, H16 1.089, H17 1.090

Double bond: C2=C3

SMILES: BrC1=C[C@@H]2CC[C@H]1C2


atom x y z
C1 3.505 -2.690 -4.421
O2 2.129 -2.848 -4.123
C3 1.618 -2.080 -3.134
C4 2.356 -1.157 -2.393
C5 1.728 -0.426 -1.396
C6 0.374 -0.603 -1.113
C7 -0.235 0.216 -0.036
O8 0.369 1.178 0.429
C9 -1.571 -0.168 0.475
C10 -2.375 0.668 1.146
C11 -2.083 2.121 1.440
O12 -3.258 2.850 1.624
N13 -1.197 2.242 2.593
C14 -1.641 1.940 3.832
C15 -0.612 1.936 4.930
O16 -2.824 1.696 4.054
C17 -0.354 -1.530 -1.868
C18 0.257 -2.257 -2.873
H19 3.718 -3.392 -5.220
H20 3.720 -1.676 -4.761
H21 4.125 -2.924 -3.556
H22 3.408 -1.003 -2.582
H23 2.284 0.298 -0.818
H24 -1.901 -1.182 0.304
H25 -3.330 0.308 1.508
H26 -1.556 2.565 0.600
H27 -3.611 2.557 2.477
H28 -0.212 2.227 2.391
H29 0.359 2.296 4.600
H30 -0.513 0.919 5.304
H31 -0.974 2.557 5.746
H32 -1.409 -1.673 -1.691
H33 -0.297 -2.966 -3.469

Bonds of each atom but hydrogen, with their lengths:
C1: O2 1.417, H19 1.085, H20 1.091, H21 1.090
O2: C1 1.417, C3 1.352
C3: O2 1.352, C4 1.395, C18 1.397
C4: C3 1.395, C5 1.387, H22 1.080
C5: C4 1.387, C6 1.395, H23 1.080
C6: C5 1.395, C7 1.484, C17 1.400
C7: C6 1.484, O8 1.227, C9 1.481
O8: C7 1.227
C9: C7 1.481, C10 1.340, H24 1.080
C10: C9 1.340, C11 1.511, H25 1.083
C11: C10 1.511, O12 1.395, N13 1.459, H26 1.086
O12: C11 1.395, H27 0.969
N13: C11 1.459, C14 1.350, H28 1.006
C14: N13 1.350, C15 1.505, O16 1.228
C15: C14 1.505, H29 1.087, H30 1.088, H31 1.087
O16: C14 1.228
C17: C6 1.400, C18 1.383, H32 1.079
C18: C3 1.397, C17 1.383, H33 1.079

Double bonds: C7=O8, C9=C10, C14=O16
Aromatic bonds: C3:C4, C3:C18, C4:C5, C5:C6, C6:C17, C17:C18

SMILES: COc1ccc(C(=O)/C=C\[C@@H](O)NC(C)=O)cc1